Isomers, calculated (isolated molecules, 298.15 K)

**C5H8F2O2 (±0.4 kcal/mol)**

isomer	ΔH relative to the lowest isomer listed (kcal/mol)
O=C(CCF)OCCF	0.0
O=C[C@H](CO)CC(F)F	5.8
CO/C=C/OCC(F)F	37.9

**C11H13NO3 (±0.2 kcal/mol)**

isomer	ΔH relative to the lowest isomer listed (kcal/mol)
COC[C@H]1NC(=O)[C@H]1Oc1ccccc1	0.0
COC[C@H]1NC(=O)[C@@H]1Oc1ccccc1	0.2

**C8H13F3OSi (±0.2 kcal/mol)**

isomer	ΔH relative to the lowest isomer listed (kcal/mol)
C=C[C@H]([SiH3])C[C@@H](C=C)OC(F)(F)F	0.0
C=C[C@H]([SiH3])C[C@H](C=C)OC(F)(F)F	1.1

**C5H8BrN (±0.17 kcal/mol)**

isomer	ΔH relative to the lowest isomer listed (kcal/mol)
C=C(C)C/N=C\Br	0.0
C=C(C)C/N=C/Br	3.0

**C7H7NO2S (±0.2 kcal/mol)**

isomer	ΔH relative to the lowest isomer listed (kcal/mol)
O/N=C(\S)c1cccc(O)c1	0.0
O/N=C(/S)c1cccc(O)c1	5.2

**C11H22N2O2S (±0.7 kcal/mol)**

isomer	ΔH relative to the lowest isomer listed (kcal/mol)
O=S(=O)(N[C@H]1CCCNC1)C1CCCCC1	0.0
O=S(=O)(N[C@H]1CCCCN1)C1CCCCC1	0.0
O=S(=O)(NC1CCCCC1)[C@H]1CCCNC1	1.3
CN(C)[C@H]1CSC[C@]1(C(N)=O)C(C)(C)CO	5.0
CN[C@H](C)N(C)[C@H]1CCCS[C@H]1C(=O)OC	13.0
CC(C)[C@H]1CCCN[C@H](/C=C/S(N)(=O)=O)C1	21.6
C=C(NN)[C@H]1CCC[C@H](OCCCCO)S1	47.3